## Enthalpies of homolysis (calculated, gas phase, 298.15 K, machine-learned potential, ±0.02 eV)

### CCC(N)CC(C)(C)C

bond,radicals formed,enthalpy of homolysis (eV)
C-C,[CH3] + [CH2]C(N)CC(C)(C)C,3.875
C-C,[CH2]C + CC(C)(C)C[CH]N,3.457
C-N,CC[CH]CC(C)(C)C + [NH2],3.625
C-C,CC[CH]N + [CH2]C(C)(C)C,3.505
C-C,[CH2]C(N)CC + C[C](C)C,3.662
C-C,CCC(N)C[C](C)C + [CH3],3.669
C-H,[CH2]CC(N)CC(C)(C)C + [H],4.380
C-H,C[CH]C(N)CC(C)(C)C + [H],4.290
C-H,CC[C](N)CC(C)(C)C + [H],3.895
N-H,CCC([NH])CC(C)(C)C + [H],4.309
C-H,CCC(N)[CH]C(C)(C)C + [H],4.280
C-H,[CH2]C(C)(C)CC(N)CC + [H],4.389

### CCC(N)CC(C)C

bond,radicals formed,enthalpy of homolysis (eV)
C-C,[CH3] + [CH2]C(N)CC(C)C,3.884
C-C,[CH2]C + CC(C)C[CH]N,3.529
C-N,CC[CH]CC(C)C + [NH2],3.706
C-C,CC[CH]N + [CH2]C(C)C,3.571
C-C,[CH2]C(N)CC + C[CH]C,3.789
C-C,C[CH]CC(N)CC + [CH3],3.811
C-H,[CH2]CC(N)CC(C)C + [H],4.383
C-H,C[CH]C(N)CC(C)C + [H],4.289
C-H,CC[C](N)CC(C)C + [H],3.950
N-H,CCC([NH])CC(C)C + [H],4.344
C-H,CCC(N)[CH]C(C)C + [H],4.322
C-H,CCC(N)C[C](C)C + [H],4.165
C-H,[CH2]C(C)CC(N)CC + [H],4.408

### CCC(N)CC(N)=O

bond,radicals formed,enthalpy of homolysis (eV)
C-C,[CH3] + [CH2]C(N)CC(N)=O,3.921
C-C,[CH2]C + N[CH]CC(N)=O,3.577
C-N,CC[CH]CC(N)=O + [NH2],3.873
C-C,CC[CH]N + [CH2]C(N)=O,3.572
C-C,[CH2]C(N)CC + N[C]=O,3.907
C-N,CCC(N)C[C]=O + [NH2],4.337
C-H,[CH2]CC(N)CC(N)=O + [H],4.380
C-H,C[CH]C(N)CC(N)=O + [H],4.290
C-H,CC[C](N)CC(N)=O + [H],3.969
N-H,CCC([NH])CC(N)=O + [H],4.410
C-H,CCC(N)[CH]C(N)=O + [H],4.179
N-H,CCC(N)CC([NH])=O + [H],4.929